Proton affinities of C=CC=C(C(=O)CCO)c1ccc(N)cc1, calculated (gas phase, 298.15 K, ±0.6 kcal/mol):

ion formed: atom; proton affinity (kcal/mol)
C=CC=C(C(=[OH+])CCO)c1ccc(N)cc1: O; 219.6
C=CC=C(C(=O)CCO)c1ccc([NH3+])cc1: N; 210.1